Effects of one substituent, computed (gas phase, 298.15 K, ±0.5 kcal/mol)

Bond dissociation enthalpy:

substituent	molecule	product	bond dissociation enthalpy (kcal/mol)
diazomethyl	CC(C=[N+]=[N-])CC1CC1	C[C](C=[N+]=[N-])CC1CC1 + [H]	72.1
vinyl	C=CC(C)CC1CC1	C=C[C](C)CC1CC1 + [H]	83.6
formyl	CC(C=O)CC1CC1	C[C](C=O)CC1CC1 + [H]	86.0
ethynyl	C#CC(C)CC1CC1	C#C[C](C)CC1CC1 + [H]	87.3
phenyl	CC(CC1CC1)c1ccccc1	C[C](CC1CC1)c1ccccc1 + [H]	87.7
acetyl	CC(=O)C(C)CC1CC1	C[C](CC1CC1)C(C)=O + [H]	89.3
cyano	CC(C#N)CC1CC1	C[C](C#N)CC1CC1 + [H]	90.7
carboxy	CC(CC1CC1)C(=O)O	C[C](CC1CC1)C(=O)O + [H]	90.7
amino	CC(N)CC1CC1	C[C](N)CC1CC1 + [H]	90.9
methoxycarbonyl	COC(=O)C(C)CC1CC1	COC(=O)[C](C)CC1CC1 + [H]	91.5
dimethylamino	CC(CC1CC1)N(C)C	C[C](CC1CC1)N(C)C + [H]	91.8
carbamoyl	CC(CC1CC1)C(N)=O	C[C](CC1CC1)C(N)=O + [H]	91.9
methylthio	CSC(C)CC1CC1	CS[C](C)CC1CC1 + [H]	92.4
mercapto	CC(S)CC1CC1	C[C](S)CC1CC1 + [H]	92.8
hydroxy	CC(O)CC1CC1	C[C](O)CC1CC1 + [H]	93.6
acetamido	CC(=O)NC(C)CC1CC1	C[C](CC1CC1)NC(C)=O + [H]	94.1
nitro	CC(CC1CC1)[N+](=O)[O-]	C[C](CC1CC1)[N+](=O)[O-] + [H]	94.2
methoxy	COC(C)CC1CC1	CO[C](C)CC1CC1 + [H]	95.4
cyclopropyl	CC(CC1CC1)C1CC1	C[C](CC1CC1)C1CC1 + [H]	96.1
methylsulfonyl	CC(CC1CC1)S(C)(=O)=O	C[C](CC1CC1)S(C)(=O)=O + [H]	96.1
chloro	CC(Cl)CC1CC1	C[C](Cl)CC1CC1 + [H]	96.6
tert-butyl	CC(CC1CC1)C(C)(C)C	C[C](CC1CC1)C(C)(C)C + [H]	96.7
isopropyl	CC(C)C(C)CC1CC1	C[C](CC1CC1)C(C)C + [H]	96.7
aminomethyl	CC(CN)CC1CC1	C[C](CN)CC1CC1 + [H]	96.8
ethyl	CCC(C)CC1CC1	CC[C](C)CC1CC1 + [H]	96.9
methyl	CC(C)CC1CC1	C[C](C)CC1CC1 + [H]	97.0
hydroxymethyl	CC(CO)CC1CC1	C[C](CO)CC1CC1 + [H]	97.0
benzyl	CC(Cc1ccccc1)CC1CC1	C[C](Cc1ccccc1)CC1CC1 + [H]	97.3
bromo	CC(Br)CC1CC1	C[C](Br)CC1CC1 + [H]	97.5
phosphonooxy	CC(CC1CC1)OP(=O)(O)O	C[C](CC1CC1)OP(=O)(O)O + [H]	98.3
fluoro	CC(F)CC1CC1	C[C](F)CC1CC1 + [H]	98.5
H	CCCC1CC1	C[CH]CC1CC1 + [H]	98.7
methylsulfonyloxy	CC(CC1CC1)OS(C)(=O)=O	C[C](CC1CC1)OS(C)(=O)=O + [H]	99.2
trifluoromethyl	CC(CC1CC1)C(F)(F)F	C[C](CC1CC1)C(F)(F)F + [H]	99.2
acetoxy	CC(=O)OC(C)CC1CC1	C[C](CC1CC1)OC(C)=O + [H]	99.5

substituent	molecule	product	bond dissociation enthalpy (kcal/mol)
tert-butyl	CCCC(C)CC(C)(C)C	CC[CH]C(C)CC(C)(C)C + [H]	98.0
hydroxymethyl	CCCC(C)CCO	CC[CH]C(C)CCO + [H]	98.2
aminomethyl	CCCC(C)CCN	CC[CH]C(C)CCN + [H]	98.4
amino	CCCC(C)CN	CC[CH]C(C)CN + [H]	98.4
methyl	CCCC(C)CC	CC[CH]C(C)CC + [H]	98.4
acetamido	CCCC(C)CNC(C)=O	CC[CH]C(C)CNC(C)=O + [H]	98.5
cyclopropyl	CCCC(C)CC1CC1	CC[CH]C(C)CC1CC1 + [H]	98.6
mercapto	CCCC(C)CS	CC[CH]C(C)CS + [H]	98.7
benzyl	CCCC(C)CCc1ccccc1	CC[CH]C(C)CCc1ccccc1 + [H]	98.7
ethyl	CCCC(C)CCC	CC[CH]C(C)CCC + [H]	98.7
trifluoromethyl	CCCC(C)CC(F)(F)F	CC[CH]C(C)CC(F)(F)F + [H]	98.8
isopropyl	CCCC(C)CC(C)C	CC[CH]C(C)CC(C)C + [H]	98.8
acetyl	CCCC(C)CC(C)=O	CC[CH]C(C)CC(C)=O + [H]	98.8
acetoxy	CCCC(C)COC(C)=O	CC[CH]C(C)COC(C)=O + [H]	98.9
dimethylamino	CCCC(C)CN(C)C	CC[CH]C(C)CN(C)C + [H]	98.9
methoxy	CCCC(C)COC	CC[CH]C(C)COC + [H]	99.0
formyl	CCCC(C)CC=O	CC[CH]C(C)CC=O + [H]	99.0
hydroxy	CCCC(C)CO	CC[CH]C(C)CO + [H]	99.0
methylsulfonyl	CCCC(C)CS(C)(=O)=O	CC[CH]C(C)CS(C)(=O)=O + [H]	99.0
vinyl	C=CCC(C)CCC	C=CCC(C)[CH]CC + [H]	99.0
chloro	CCCC(C)CCl	CC[CH]C(C)CCl + [H]	99.1
methylthio	CCCC(C)CSC	CC[CH]C(C)CSC + [H]	99.1
methoxycarbonyl	CCCC(C)CC(=O)OC	CC[CH]C(C)CC(=O)OC + [H]	99.1
fluoro	CCCC(C)CF	CC[CH]C(C)CF + [H]	99.1
phenyl	CCCC(C)Cc1ccccc1	CC[CH]C(C)Cc1ccccc1 + [H]	99.1
bromo	CCCC(C)CBr	CC[CH]C(C)CBr + [H]	99.2
nitro	CCCC(C)C[N+](=O)[O-]	CC[CH]C(C)C[N+](=O)[O-] + [H]	99.2
carbamoyl	CCCC(C)CC(N)=O	CC[CH]C(C)CC(N)=O + [H]	99.3
ethynyl	C#CCC(C)CCC	C#CCC(C)[CH]CC + [H]	99.3
cyano	CCCC(C)CC#N	CC[CH]C(C)CC#N + [H]	99.4
carboxy	CCCC(C)CC(=O)O	CC[CH]C(C)CC(=O)O + [H]	99.6

Hydrolysis of the C(=O)-O bond with O:

substituent	molecule	product	reaction enthalpy (kcal/mol)
dihydroxyboryl	C=CC(OC(=O)CB(O)O)Oc1ccccc1	C=CC(O)Oc1ccccc1 + O=C(O)CB(O)O	-1.0
dimethylamino	C=CC(OC(=O)CN(C)C)Oc1ccccc1	C=CC(O)Oc1ccccc1 + CN(C)CC(=O)O	-0.7
aminomethyl	C=CC(OC(=O)CCN)Oc1ccccc1	C=CC(O)Oc1ccccc1 + NCCC(=O)O	0.1
H	C=CC(OC(C)=O)Oc1ccccc1	C=CC(O)Oc1ccccc1 + CC(=O)O	0.4
carbamoyl	C=CC(OC(=O)CC(N)=O)Oc1ccccc1	C=CC(O)Oc1ccccc1 + NC(=O)CC(=O)O	0.5
nitro	C=CC(OC(=O)C[N+](=O)[O-])Oc1ccccc1	C=CC(O)Oc1ccccc1 + O=C(O)C[N+](=O)[O-]	1.0
tert-butyl	C=CC(OC(=O)CC(C)(C)C)Oc1ccccc1	C=CC(O)Oc1ccccc1 + CC(C)(C)CC(=O)O	1.6